Conformers, computed (isolated molecules, atoms numbered as in the SMILES, hydrogens last, from a machine-learned potential, ±0.4 kJ/mol)

N#C[C@H]1CC[C@H](C(N)=O)C1=O:

conformer	shape	ΔE (kJ/mol)
1	C5-C6-C7-N8 -170°; C6-C7-N8-H18 19°; hydrogen bond N8-H···O11 2.12 Å	0.00
2	C5-C6-C7-N8 -176°; C6-C7-N8-H18 173°; hydrogen bond N8-H···O11 2.24 Å	0.57

19
N#C[C@H]1CC[C@H](C(N)=O)C1=O conformer 1, 0.00 kJ/mol
N 0.46 -2.06 3.45
C 0.08 -1.38 2.59
C -0.36 -0.49 1.53
C 0.18 0.95 1.60
C -0.01 1.46 0.17
C 0.39 0.27 -0.70
C -0.23 0.27 -2.09
N -0.05 -0.87 -2.80
O -0.80 1.26 -2.52
C 0.07 -0.96 0.13
O 0.14 -2.11 -0.22
H -1.45 -0.47 1.51
H 1.23 0.93 1.88
H -0.35 1.55 2.34
H 0.58 2.35 -0.04
H -1.05 1.70 -0.02
H 1.48 0.25 -0.84
H 0.20 -1.71 -2.31
H -0.53 -0.94 -3.68

19
N#C[C@H]1CC[C@H](C(N)=O)C1=O conformer 2, 0.57 kJ/mol
N -3.10 -1.91 -0.88
C -2.31 -1.07 -0.97
C -1.31 -0.01 -1.04
C -1.39 0.92 0.18
C -0.63 0.14 1.27
C 0.56 -0.45 0.54
C 1.78 0.48 0.56
N 2.84 0.03 -0.16
O 1.80 1.51 1.20
C 0.09 -0.64 -0.90
O 0.71 -1.16 -1.79
H -1.39 0.50 -2.00
H -0.85 1.84 -0.04
H -2.41 1.16 0.46
H -0.32 0.78 2.09
H -1.26 -0.66 1.66
H 0.89 -1.42 0.92
H 3.62 0.64 -0.26
H 2.69 -0.70 -0.84

N#C[C@H]1CC[C@@H](C(N)=O)C1=O:

conformer	shape	ΔE (kJ/mol)
1	C5-C6-C7-N8 173°; C6-C7-N8-H18 -173°; hydrogen bond N8-H···O11 2.21 Å	0.00
2	C5-C6-C7-N8 167°; C6-C7-N8-H18 -174°; hydrogen bond N8-H···O11 2.10 Å	3.80

19
N#C[C@H]1CC[C@@H](C(N)=O)C1=O conformer 1, 0.00 kJ/mol
N 3.42 -0.92 1.33
C 2.27 -0.86 1.29
C 0.82 -0.74 1.23
C 0.24 0.65 1.53
C -1.16 0.58 0.91
C -0.95 -0.17 -0.40
C -0.66 0.78 -1.57
N -0.32 0.16 -2.72
O -0.77 1.99 -1.46
C 0.24 -1.08 -0.15
O 0.68 -1.90 -0.92
H 0.38 -1.47 1.92
H 0.24 0.87 2.59
H 0.84 1.40 1.01
H -1.83 0.01 1.56
H -1.58 1.56 0.74
H -1.80 -0.79 -0.70
H -0.02 0.74 -3.49
H -0.03 -0.80 -2.70

19
N#C[C@H]1CC[C@@H](C(N)=O)C1=O conformer 2, 3.80 kJ/mol
N 1.05 -1.71 2.72
C 1.30 -0.96 1.87
C 1.58 -0.04 0.77
C 1.69 -0.78 -0.57
C 0.23 -0.94 -1.02
C -0.42 0.38 -0.65
C -1.94 0.31 -0.48
N -2.50 1.39 0.11
O -2.56 -0.63 -0.91
C 0.35 0.87 0.58
O 0.08 1.82 1.27
H 2.44 0.57 1.03
H 2.23 -0.14 -1.27
H 2.22 -1.72 -0.48
H -0.25 -1.75 -0.47
H 0.14 -1.17 -2.08
H -0.23 1.14 -1.42
H -3.48 1.34 0.32
H -1.92 2.02 0.65

N#C[C@H]1CC[C@@H]([C@H]2CO2)C1=O:

conformer	shape	ΔE (kJ/mol)
1	C5-C6-C7-C8 -43°	0.00
2	C5-C6-C7-C8 -151°	0.60

N#C[C@H]1CC[C@@H]([C@@H]2CO2)C1=O:

conformer	shape	ΔE (kJ/mol)
1	C5-C6-C7-C8 147°	0.00
2	C5-C6-C7-C8 39°	3.75
3	C5-C6-C7-C8 138°	5.51
4	C5-C6-C7-C8 -83°	9.81
5	C5-C6-C7-C8 -96°	13.83

N#C[C@H]1CC[C@@H](CCl)C1=O:

conformer	shape	ΔE (kJ/mol)
1	C5-C6-C7-Cl8 -65°	0.00
2	C5-C6-C7-Cl8 57°	1.85
3	C5-C6-C7-Cl8 53°	2.15
4	C5-C6-C7-Cl8 -163°	11.48
5	C5-C6-C7-Cl8 -178°	14.25

18
N#C[C@H]1CC[C@@H](CCl)C1=O conformer 1, 0.00 kJ/mol
N -3.15 -1.11 0.04
C -2.29 -0.53 0.55
C -1.16 0.16 1.16
C -0.01 -0.81 1.48
C 0.74 -0.92 0.15
C 0.77 0.51 -0.37
C 0.92 0.69 -1.87
Cl 2.51 0.09 -2.41
C -0.54 1.12 0.11
O -1.03 2.15 -0.25
H -1.52 0.74 2.02
H -0.37 -1.76 1.86
H 0.63 -0.35 2.23
H 0.18 -1.55 -0.54
H 1.73 -1.35 0.26
H 1.56 1.07 0.13
H 0.86 1.74 -2.14
H 0.17 0.13 -2.41

18
N#C[C@H]1CC[C@@H](CCl)C1=O conformer 2, 1.85 kJ/mol
N -1.78 1.19 -2.53
C -0.78 1.09 -1.96
C 0.46 0.99 -1.19
C 0.33 1.65 0.19
C -0.31 0.56 1.06
C 0.41 -0.72 0.62
C -0.29 -2.04 0.87
Cl -1.89 -2.09 0.08
C 0.72 -0.50 -0.85
O 1.13 -1.33 -1.62
H 1.28 1.37 -1.80
H -0.25 2.56 0.15
H 1.33 1.88 0.55
H -0.21 0.76 2.12
H -1.37 0.48 0.82
H 1.38 -0.77 1.12
H 0.29 -2.85 0.44
H -0.45 -2.22 1.93

18
N#C[C@H]1CC[C@@H](CCl)C1=O conformer 3, 2.15 kJ/mol
N 2.68 0.04 -2.72
C 2.09 -0.20 -1.75
C 1.37 -0.46 -0.52
C 1.20 0.74 0.42
C 0.04 0.33 1.34
C -0.90 -0.52 0.48
C -2.19 0.14 0.04
Cl -1.88 1.71 -0.78
C -0.07 -0.93 -0.74
O -0.49 -1.52 -1.70
H 1.88 -1.27 0.02
H 0.92 1.61 -0.17
H 2.11 0.97 0.96
H 0.42 -0.27 2.17
H -0.46 1.20 1.76
H -1.19 -1.44 0.99
H -2.83 0.36 0.89
H -2.71 -0.48 -0.68

18
N#C[C@H]1CC[C@@H](CCl)C1=O conformer 4, 11.48 kJ/mol
N -2.14 1.97 1.73
C -1.23 1.85 1.02
C -0.07 1.63 0.15
C 1.07 0.95 0.91
C 0.72 -0.54 0.81
C 0.27 -0.71 -0.64
C -0.56 -1.94 -0.90
Cl -0.63 -2.35 -2.63
C -0.46 0.60 -0.94
O -1.23 0.81 -1.83
H 0.19 2.58 -0.32
H 1.16 1.30 1.94
H 2.01 1.15 0.40
H 1.56 -1.18 1.07
H -0.10 -0.77 1.49
H 1.16 -0.73 -1.29
H -0.13 -2.80 -0.40
H -1.58 -1.81 -0.56

N#C[C@H]1CC[C@@H](Oc2ccccc2)C1=O:

conformer	shape	ΔE (kJ/mol)
1	C5-C6-O7-C8 -167°; C6-O7-C8-C9 170°	0.00
2	C5-C6-O7-C8 -164°; C6-O7-C8-C9 167°	0.08
3	C5-C6-O7-C8 -154°; C6-O7-C8-C9 -18°	3.63
4	C5-C6-O7-C8 -78°; C6-O7-C8-C9 -3°	4.36